Conformers (computed, isolated molecules, atoms numbered as in the SMILES, hydrogens last, from a machine-learned potential, ±0.004 eV)

CSCN(c1ccnnc1)c1n[nH]c([Si@](C)(CN)CC(N)=O)n1:

conformer: shape | relative energy (eV)
1: C1-S2-C3-N4 -62°; S2-C3-N4-C5 -79°; C3-N4-C5-C6 8°; C3-N4-C11-N12 -148°; N13-C14-Si15-C16 -82°; hydrogen bond N13-H···O22 1.93 Å | 0.000
2: C1-S2-C3-N4 -65°; S2-C3-N4-C5 -78°; C3-N4-C5-C6 -173°; C3-N4-C11-N12 -156°; N13-C14-Si15-C16 90°; hydrogen bond N13-H···N18 2.19 Å | 0.006
3: C1-S2-C3-N4 -60°; S2-C3-N4-C5 -70°; C3-N4-C5-C6 -7°; C3-N4-C11-N12 162°; N13-C14-Si15-C16 -86°; hydrogen bond N13-H···O22 1.92 Å | 0.031
4: C1-S2-C3-N4 -63°; S2-C3-N4-C5 -68°; C3-N4-C5-C6 -8°; C3-N4-C11-N12 155°; N13-C14-Si15-C16 -92°; hydrogen bond N13-H···O22 1.92 Å | 0.061
5: C1-S2-C3-N4 -65°; S2-C3-N4-C5 -76°; C3-N4-C5-C6 -176°; C3-N4-C11-N12 -172°; N13-C14-Si15-C16 -154°; hydrogen bond N13-H···O22 1.95 Å | 0.134

C#CC(=N)CN:

1: C2-C3-C5-N6 -180°; C3-C5-N6-H11 56° | 0.000
2: C2-C3-C5-N6 170°; C3-C5-N6-H11 22°; hydrogen bond N6-H···N4 2.19 Å | 0.056
3: C2-C3-C5-N6 -51°; C3-C5-N6-H11 -176° | 0.119

NC(=O)c1cncc(F)c1:

1: H11-N1-C2-O3 8°; N1-C2-C4-C5 -19° | 0.000
2: H11-N1-C2-O3 -159°; N1-C2-C4-C5 -159° | 0.042

CP(C)[C@H]1CC[C@@H]2CCN[C@H]21:

1: C1-P2-C4-C5 168° | 0.000
2: C1-P2-C4-C5 51° | 0.070
3: C1-P2-C4-C5 -78° | 0.105
4: C1-P2-C4-C5 -36° | 0.130
5: C1-P2-C4-C5 -180° | 0.173

CC(C)(C)COC(=O)OCCCO:

1: C1-C2-C5-O6 -60°; C2-C5-O6-C7 179°; C5-O6-C7-O8 0°; O6-C7-O9-C10 178°; C7-O9-C10-C11 96°; hydrogen bond O13-H···O8 1.99 Å | 0.000
2: C1-C2-C5-O6 62°; C2-C5-O6-C7 -176°; C5-O6-C7-O8 1°; O6-C7-O9-C10 180°; C7-O9-C10-C11 -176° | 0.112
3: C1-C2-C5-O6 62°; C2-C5-O6-C7 -179°; C5-O6-C7-O8 1°; O6-C7-O9-C10 -174°; C7-O9-C10-C11 84° | 0.114
4: C1-C2-C5-O6 -61°; C2-C5-O6-C7 -178°; C5-O6-C7-O8 178°; O6-C7-O9-C10 179°; C7-O9-C10-C11 95°; hydrogen bond O13-H···O8 1.98 Å | 0.115
5: C1-C2-C5-O6 -60°; C2-C5-O6-C7 -106°; C5-O6-C7-O8 -2°; O6-C7-O9-C10 178°; C7-O9-C10-C11 -180° | 0.121

CP(C)CCCOC(F)(F)F:

1: C1-P2-C4-C5 176°; P2-C4-C5-C6 176°; C4-C5-C6-O7 64°; C5-C6-O7-C8 -179°; C6-O7-C8-F9 -60° | 0.000
2: C1-P2-C4-C5 -77°; P2-C4-C5-C6 178°; C4-C5-C6-O7 62°; C5-C6-O7-C8 -179°; C6-O7-C8-F9 60° | 0.004
3: C1-P2-C4-C5 -178°; P2-C4-C5-C6 -68°; C4-C5-C6-O7 -65°; C5-C6-O7-C8 178°; C6-O7-C8-F9 60° | 0.007
4: C1-P2-C4-C5 -164°; P2-C4-C5-C6 -61°; C4-C5-C6-O7 -60°; C5-C6-O7-C8 -177°; C6-O7-C8-F9 61° | 0.013
5: C1-P2-C4-C5 175°; P2-C4-C5-C6 177°; C4-C5-C6-O7 180°; C5-C6-O7-C8 179°; C6-O7-C8-F9 61° | 0.014